## Computed heats of reaction (isolated molecules, 298.15 K, from a machine-learned potential, ±0.9 kcal/mol)

reaction: type | reaction enthalpy (kcal/mol)
CC(C)(C)c1cccc(NCN)c1 + methane (C) -> ethane (CC) + CC(C)c1cccc(NCN)c1: exchange of groups with methane | 3.8
CC(C)(C)c1cccc(NCS(C)(=O)=O)c1 + chlorine (ClCl) -> CC(C)(C)c1ccc(Cl)c(NCS(C)(=O)=O)c1 + hydrogen chloride (Cl): chlorination of the aromatic ring | -29.5
CC(C)(C)c1cccc(NCS)c1 + nitric acid (O[N+](=O)[O-]) -> CC(C)(C)c1cccc(NCS)c1[N+](=O)[O-] + water (O): nitration of the aromatic ring with nitric acid | -23.3
CC(C)(C)c1cccc(NC[N+](=O)[O-])c1 + methane (C) -> isobutane (CC(C)C) + Cc1cccc(NC[N+](=O)[O-])c1: exchange of groups with methane | 3.4
CC(C)(C)c1cccc(NCc2ccccc2)c1 + nitric acid (O[N+](=O)[O-]) -> CC(C)(C)c1cc(NCc2ccccc2)ccc1[N+](=O)[O-] + water (O): nitration of the aromatic ring with nitric acid | -24.4
CC(C)CNc1cccc(C(=O)O)c1 + nitric acid (O[N+](=O)[O-]) -> CC(C)CNc1cc(C(=O)O)ccc1[N+](=O)[O-] + water (O): nitration of the aromatic ring with nitric acid | -32.0
CC(C)CNc1cccc(C(C)(C)C)c1 + nitric acid (O[N+](=O)[O-]) -> CC(C)CNc1ccc([N+](=O)[O-])c(C(C)(C)C)c1 + water (O): nitration of the aromatic ring with nitric acid | -25.1
CC(C)CNc1cccc(C(F)(F)F)c1 + chlorine (ClCl) -> CC(CCl)CNc1cccc(C(F)(F)F)c1 + hydrogen chloride (Cl): chlorination of a saturated carbon | -28.9
CC(C)CNc1cccc(C2CC2)c1 + methane (C) -> propane (CCC) + CCNc1cccc(C2CC2)c1: exchange of groups with methane | 4.4
CC(C)CNc1cccc(C=O)c1 + nitric acid (O[N+](=O)[O-]) -> CC(C)CNc1ccc([N+](=O)[O-])c(C=O)c1 + water (O): nitration of the aromatic ring with nitric acid | -27.1
CC(C)CNc1cccc(Cc2ccccc2)c1 + nitric acid (O[N+](=O)[O-]) -> CC(C)CNc1cc(Cc2ccccc2)ccc1[N+](=O)[O-] + water (O): nitration of the aromatic ring with nitric acid | -32.9
CC(C)CNc1cccc(Cl)c1 + nitric acid (O[N+](=O)[O-]) -> CC(C)CNc1cc(Cl)ccc1[N+](=O)[O-] + water (O): nitration of the aromatic ring with nitric acid | -32.6